**Conformers, computed (gas phase, atoms numbered as in the SMILES, hydrogens last, machine-learned potential, ±0.4 kJ/mol)**

O=C(O)CC=C=Cc1ccco1:

conformer: shape, ΔE (kJ/mol)
1: O1-C2-O3-H13 0°; O1-C2-C4-C5 5°; C2-C4-C5-C6 126°; C6-C7-C8-C9 -1°, 0.00
2: O1-C2-O3-H13 1°; O1-C2-C4-C5 -117°; C2-C4-C5-C6 118°; C6-C7-C8-C9 5°, 2.39
3: O1-C2-O3-H13 -1°; O1-C2-C4-C5 123°; C2-C4-C5-C6 -117°; C6-C7-C8-C9 -3°, 2.84

O=C(O)CC=C=Cc1ccncc1:

1: O1-C2-O3-H14 1°; O1-C2-C4-C5 8°; C2-C4-C5-C6 -107°; C6-C7-C8-C9 -1°, 0.00
2: O1-C2-O3-H14 0°; O1-C2-C4-C5 -7°; C2-C4-C5-C6 -123°; C6-C7-C8-C9 -179°, 0.12
3: O1-C2-O3-H14 0°; O1-C2-C4-C5 -11°; C2-C4-C5-C6 -132°; C6-C7-C8-C9 177°, 1.26
4: O1-C2-O3-H14 0°; O1-C2-C4-C5 -5°; C2-C4-C5-C6 -127°; C6-C7-C8-C9 -178°, 1.41

O=CC=C=CCO:

1: O1-C2-C3-C4 -180°; C4-C5-C6-O7 119°; C5-C6-O7-H13 -63°, 0.00
2: O1-C2-C3-C4 -179°; C4-C5-C6-O7 -126°; C5-C6-O7-H13 -174°, 4.47
3: O1-C2-C3-C4 -5°; C4-C5-C6-O7 -116°; C5-C6-O7-H13 58°, 8.87
4: O1-C2-C3-C4 10°; C4-C5-C6-O7 6°; C5-C6-O7-H13 55°, 10.68
5: O1-C2-C3-C4 -3°; C4-C5-C6-O7 126°; C5-C6-O7-H13 172°, 15.85

13
O=CC=C=CCO conformer 1, 0.00 kJ/mol
O 0.1603 0.8516 -3.7566
C 0.3580 0.3544 -2.6725
C -0.6709 0.2747 -1.6199
C -0.3886 -0.2709 -0.4578
C -0.0501 -0.8007 0.6862
C 0.5002 0.0060 1.8318
O -0.3270 -0.0857 2.9776
H 1.3378 -0.0744 -2.4043
H -1.6509 0.6749 -1.8447
H -0.1955 -1.8622 0.8492
H 0.6449 1.0419 1.5201
H 1.4639 -0.3980 2.1349
H -1.1821 0.2885 2.7560

13
O=CC=C=CCO conformer 2, 4.47 kJ/mol
O 1.8714 0.5203 -3.3412
C 1.4483 0.1262 -2.2791
C 0.0280 0.2105 -1.8930
C -0.3614 -0.2286 -0.7171
C -0.6983 -0.6603 0.4667
C -0.7250 0.2165 1.6816
O 0.0800 -0.4088 2.6694
H 2.1123 -0.3256 -1.5239
H -0.6632 0.6374 -2.6077
H -0.9821 -1.6975 0.6001
H -1.7570 0.3114 2.0312
H -0.3503 1.2098 1.4286
H -0.0025 0.0888 3.4844

13
O=CC=C=CCO conformer 3, 8.87 kJ/mol
O 1.5669 1.1941 1.7909
C 2.2732 0.7289 0.9270
C 1.7983 -0.1618 -0.1581
C 0.5556 -0.5882 -0.1855
C -0.6966 -0.9479 -0.1682
C -1.7832 -0.1057 -0.7823
O -2.6852 0.3555 0.2060
H 3.3508 0.9576 0.8996
H 2.5060 -0.4562 -0.9222
H -0.9907 -1.8520 0.3516
H -2.3775 -0.7028 -1.4706
H -1.3380 0.7211 -1.3385
H -2.1796 0.8573 0.8503

13
O=CC=C=CCO conformer 4, 10.68 kJ/mol
O -0.9648 -0.8486 2.2853
C -0.0302 -1.5375 1.9459
C 0.8475 -1.2459 0.7885
C 0.7785 -0.0907 0.1666
C 0.6186 1.0686 -0.4056
C -0.4140 1.3134 -1.4753
O -1.2580 0.2117 -1.7007
H 0.2143 -2.4605 2.4959
H 1.5430 -2.0123 0.4713
H 1.2252 1.9091 -0.0881
H 0.0791 1.5223 -2.4240
H -0.9843 2.2058 -1.1991
H -1.6549 -0.0353 -0.8609

O=[N+]([O-])C=C=CCc1ccccc1:

1: O1-N2-C4-C5 0°; C5-C6-C7-C8 1°; C6-C7-C8-C9 -106°, 0.00
2: O1-N2-C4-C5 -3°; C5-C6-C7-C8 -111°; C6-C7-C8-C9 54°, 0.73
3: O1-N2-C4-C5 178°; C5-C6-C7-C8 120°; C6-C7-C8-C9 -75°, 4.72